**Isomers (computed, gas phase, 298.15 K)**

**C8H14O (±0.8 kJ/mol)**

isomer	enthalpy above the lowest of these (kJ/mol)
CO/C=C/C=C/C(C)C	0.0
CO/C=C/C=C\C(C)C	4.0
CO/C=C\C=C\C(C)C	5.7
CO/C=C\C=C/C(C)C	10.2

**C17H20FNO5 (±1.4 kJ/mol)**

isomer	enthalpy above the lowest of these (kJ/mol)
COC(=O)/C=C/c1ccc([C@@](C)(F)[C@H]2COCC[C@@H]2[N+](=O)[O-])cc1	0.0
COC(=O)/C=C/c1ccc([C@@](C)(F)[C@@H]2COCC[C@@H]2[N+](=O)[O-])cc1	7.2
COC(=O)/C=C/c1ccc([C@@](C)(F)[C@H]2COCC[C@H]2[N+](=O)[O-])cc1	10.8
COC(=O)/C=C\c1ccc([C@@](C)(F)[C@@H]2COCC[C@@H]2[N+](=O)[O-])cc1	27.1

**C11H11ClS2 (±3 kJ/mol)**

isomer	enthalpy above the lowest of these (kJ/mol)
C=C[C@@H](S/C=C\S)c1ccc(Cl)cc1	0.0
CC#CCSSCc1ccc(Cl)cc1	19.9
C#CCCSSCc1ccc(Cl)cc1	28.4

**C5H10ClN3 (±1.7 kJ/mol)**

isomer	enthalpy above the lowest of these (kJ/mol)
N#C[C@@](N)(CN)CCCl	0.0
CN(C)[C@@](N)(C#N)CCl	55.8
CN(C)C[C@@](N)(Cl)C#N	56.4

**C10H18O2 (±0.9 kJ/mol)**

isomer	enthalpy above the lowest of these (kJ/mol)
CC(C)[C@@H]1C[C@@H](O)O[C@@H]2CC[C@@H]21	0.0
CC(C)[C@@H]1C[C@@H](O)O[C@H]2CC[C@H]21	2.2
CC(C)[C@@H]1C[C@H](O)O[C@H]2CC[C@@H]21	40.0
CC(C)[C@@H]1C[C@@H](O)O[C@H]2CC[C@@H]21	42.5

**C3H3ClF4 (±1.5 kJ/mol)**

isomer	enthalpy above the lowest of these (kJ/mol)
F[C@@H](CCl)C(F)(F)F	0.0
FC[C@@H](Cl)C(F)(F)F	5.8

**C10H18 (±0.8 kJ/mol)**

isomer	enthalpy above the lowest of these (kJ/mol)
CC(C)(C)[C@H]1[C@@H]2CCC[C@@H]21	0.0
CC(C)(C)[C@@H]1[C@@H]2CCC[C@@H]21	40.3

**C13H15BBrN5O2 (±1.3 kJ/mol)**

isomer	enthalpy above the lowest of these (kJ/mol)
Cc1ncnnc1/C=N/c1cc(Br)cc(N(C)C)c1B(O)O	0.0
Cc1ncnnc1/C=N\c1cc(Br)cc(N(C)C)c1B(O)O	26.6